## Conformers, computed (isolated molecules, atoms numbered as in the SMILES, hydrogens last, machine-learned potential, ±0.4 kJ/mol)

### CC(C)(C)c1cccn1CC(=O)[C@]1(CO)C[C@@H]1O

conformer: shape | energy above the lowest (kJ/mol)
1: C1-C2-C5-C6 125°; C8-N9-C10-C11 -84°; N9-C10-C11-O12 7°; C10-C11-C13-C14 5°; C11-C13-C14-O15 64°; hydrogen bond O18-H···O12 1.90 Å | 0.0
2: C1-C2-C5-C6 -125°; C8-N9-C10-C11 84°; N9-C10-C11-O12 127°; C10-C11-C13-C14 -62°; C11-C13-C14-O15 -56° | 6.4
3: C1-C2-C5-C6 130°; C8-N9-C10-C11 16°; N9-C10-C11-O12 -103°; C10-C11-C13-C14 -168°; C11-C13-C14-O15 -68°; hydrogen bond O15-H···O12 2.15 Å | 9.6
4: C1-C2-C5-C6 5°; C8-N9-C10-C11 -80°; N9-C10-C11-O12 -153°; C10-C11-C13-C14 -74°; C11-C13-C14-O15 146° | 10.1
5: C1-C2-C5-C6 -145°; C8-N9-C10-C11 -101°; N9-C10-C11-O12 -127°; C10-C11-C13-C14 60°; C11-C13-C14-O15 47°; hydrogen bond O18-H···O12 1.98 Å | 19.9

### Cc1ccc(CC(=C=O)N(C)C)cc1

1: C4-C5-C6-C7 -99°; C5-C6-C7-C8 -117°; C6-C7-N10-C11 134° | 0.0
2: C4-C5-C6-C7 95°; C5-C6-C7-C8 118°; C6-C7-N10-C11 -133° | 0.0
3: C4-C5-C6-C7 -99°; C5-C6-C7-C8 -116°; C6-C7-N10-C11 132° | 0.0
4: C4-C5-C6-C7 91°; C5-C6-C7-C8 1°; C6-C7-N10-C11 148° | 1.1